# Electron affinities of radicals (calculated, isolated molecules, 298.15 K, machine-learned potential, ±0.5 kcal/mol)

{"radical": "[CH2]S(=O)c1ncccn1", "anion": "[CH2-]S(=O)c1ncccn1", "electron_affinity_kcal_per_mol": 44.7}
{"radical": "[CH2]S(=O)c1ccncn1", "anion": "[CH2-]S(=O)c1ccncn1", "electron_affinity_kcal_per_mol": 49.6}
{"radical": "COc1ccnc([NH])n1", "anion": "COc1ccnc([NH-])n1", "electron_affinity_kcal_per_mol": 56.7}